Electron affinities of radicals, computed (isolated molecules, 298.15 K, ±2 kJ/mol)

radical	anion	electron affinity (kJ/mol)
[NH]c1ccc2ccc(C=O)cc2n1	[NH-]c1ccc2ccc(C=O)cc2n1	261